Enthalpies of isomers (calculated, gas phase, 298.15 K, ±0.9 kJ/mol)

C3H2BrF

| isomer | enthalpy above the lowest of these (kJ/mol) |
| --- | --- |
| FCC#CBr | 0.0 |
| F[C@@H]1C=C1Br | 20.1 |

C11H14N4O2

| isomer | enthalpy above the lowest of these (kJ/mol) |
| --- | --- |
| CC(=O)N[C@@H]1CC[C@@H]1C(=O)Nc1cnccn1 | 0.0 |
| CC(=O)N[C@@H]1CC[C@H]1C(=O)Nc1cnccn1 | 3.2 |

C8H12O

| isomer | enthalpy above the lowest of these (kJ/mol) |
| --- | --- |
| C=C[C@@H]1C=CCC[C@H]1O | 0.0 |
| C=C[C@@H]1C=CCC[C@@H]1O | 4.1 |

C7H18NPSi

| isomer | enthalpy above the lowest of these (kJ/mol) |
| --- | --- |
| CP(C)C/N=C/[Si](C)(C)C | 0.0 |
| CP(C)C/N=C\[Si](C)(C)C | 14.5 |